Reaction enthalpies from bond strengths (computed, isolated molecules, 298.15 K, bond dissociation enthalpies in kcal/mol, from a machine-learned potential, ±0.6 kcal/mol)

CC(=O)OCCc1ccc([N+](=O)[O-])cc1 + [H][H] -> O=COCCc1ccc([N+](=O)[O-])cc1 + C
Broken: C-C in CC(=O)OCCc1ccc([N+](=O)[O-])cc1 95.0, H-H in [H][H] 104.1
Formed: C-H in O=COCCc1ccc([N+](=O)[O-])cc1 99.5, C-H in C 104.7
ΔH = 199.1 - 204.2 = -5.1 kcal/mol

c1ncc(CCc2cncnn2)cn1 + CCl -> C + ClC(Cc1cncnc1)c1cncnn1
Broken: H-C in c1ncc(CCc2cncnn2)cn1 89.3, C-Cl in CCl 83.6
Formed: H-C in C 104.7, C-Cl in ClC(Cc1cncnc1)c1cncnn1 72.1
ΔH = 172.9 - 176.8 = -3.9 kcal/mol

C=CC(OC(=O)CCC)C(F)(F)F + O -> CCCO + C=CC(OC=O)C(F)(F)F
Broken: C-C in C=CC(OC(=O)CCC)C(F)(F)F 95.1, O-H in O 118.6
Formed: C-O in CCCO 94.0, C-H in C=CC(OC=O)C(F)(F)F 99.9
ΔH = 213.7 - 193.9 = 19.8 kcal/mol